Calculated reaction thermochemistry (isolated molecules, 298.15 K, machine-learned potential, ±0.6 kcal/mol)

| reaction | type | reaction enthalpy (kcal/mol) |
| --- | --- | --- |
| NC(Cc1ccc(F)cc1)c1cccs1 + chlorine, ClCl = NC(Cl)(Cc1ccc(F)cc1)c1cccs1 + hydrogen chloride, Cl | chlorination of a saturated carbon | -34.4 |
| NC(Cc1ccc(F)cc1)c1cccs1 + methane, C = CC(N)c1cccs1 + Cc1ccc(F)cc1 | exchange of groups with methane | 4.2 |
| C#CC1CCC(O)C1 + methane, C = acetylene, C#C + CC1CCC(O)C1 | exchange of groups with methane | 7.1 |
| C#CC1CCC(O)C1 + hydrogen, [H][H] = C=CC1CCC(O)C1 | hydrogenation of the C#C bond to C=C | -40.1 |
| CNC(=O)NCC1CC1 + hydrogen, [H][H] = CNC(=O)NCC(C)C | opening of the three-membered ring with hydrogen | -37.8 |
| CNC(=O)NCC1CC1 + chlorine, ClCl = O=C(NCCl)NCC1CC1 + hydrogen chloride, Cl | chlorination of a saturated carbon | -31.1 |
| C=CC(C)CC + chlorine, ClCl = C=CC(C)(Cl)CC + hydrogen chloride, Cl | chlorination of a saturated carbon | -32.1 |
| C=CC(C)CC + water, O = CCC(C)CCO | addition of water to the C=C bond | -7.1 |
| O=C(O)CC(O)COP(=O)(O)O = O=C(O)CC(=O)COP(=O)(O)O + hydrogen, [H][H] | loss of hydrogen from the alcohol | 21.1 |
| O=C(O)CC(O)COP(=O)(O)O + chlorine, ClCl = O=C(O)CC(O)(Cl)COP(=O)(O)O + hydrogen chloride, Cl | chlorination of a saturated carbon | -28.8 |